**Isomers, calculated (gas phase, 298.15 K, machine-learned potential, ±0.8 kJ/mol)**

**C6H12ClNO**

isomer	ΔH relative to the lowest isomer listed (kJ/mol)
NCCC[C@@H](Cl)[C@@H]1CO1	0
NCCC[C@@H](Cl)[C@H]1CO1	6

**C6H12N2O2**

isomer	ΔH relative to the lowest isomer listed (kJ/mol)
CC(C)C/N=C/C[N+](=O)[O-]	0
CC(C)C/N=C\C[N+](=O)[O-]	15